**Computed bond strengths (gas phase, 298.15 K, some bonds left out, ±0.5 kcal/mol)**

CS(=O)CC(=O)N=[N+]=[N-]

bond	radicals formed	bond dissociation enthalpy (kcal/mol)
C-H	[CH2]S(=O)CC(=O)N=[N+]=[N-] + hydrogen atom ([H])	102.1
C-H	CS(=O)[CH]C(=O)N=[N+]=[N-] + hydrogen atom ([H])	93.7
C-C	[CH2]S(C)=O + [N-]=[N+]=N[C]=O	87.2
C-N	CS(=O)C[C]=O + [N]=[N+]=[N-]	77.9
C-S	methyl radical ([CH3]) + [N-]=[N+]=NC(=O)C[S]=O	55.7
C-S	C[S]=O + [CH2]C(=O)N=[N+]=[N-]	46.7

CC(CC=O)C1CC1

bond	radicals formed	bond dissociation enthalpy (kcal/mol)
C-H	CC(CC=O)C1[CH]C1 + hydrogen atom ([H])	108.9
C-H	CC(CC=O)[C]1CC1 + hydrogen atom ([H])	106.4
C-H	[CH2]C(CC=O)C1CC1 + hydrogen atom ([H])	102.0
C-C	C[CH]CC=O + [CH]1CC1	97.6
C-H	C[C](CC=O)C1CC1 + hydrogen atom ([H])	95.9
C-H	CC([CH]C=O)C1CC1 + hydrogen atom ([H])	90.6
C-H	CC(C[C]=O)C1CC1 + hydrogen atom ([H])	89.0
C-C	methyl radical ([CH3]) + O=CC[CH]C1CC1	87.0
C-C	[CH2]C(C)C1CC1 + formyl radical ([CH]=O)	84.1
C-C	C[CH]C1CC1 + [CH2]C=O	80.1

COCC=CCC(C)=O

bond	radicals formed	bond dissociation enthalpy (kcal/mol)
C-H	COC[C]=CCC(C)=O + hydrogen atom ([H])	109.5
C-H	COCC=[C]CC(C)=O + hydrogen atom ([H])	109.1
C-C	[CH2]OC + [CH]=CCC(C)=O	97.4
C-H	[CH2]C(=O)CC=CCOC + hydrogen atom ([H])	96.4
C-H	[CH2]OCC=CCC(C)=O + hydrogen atom ([H])	96.2
C-C	[CH]=CCOC + [CH2]C(C)=O	95.4
C-C	COCC=CC[C]=O + methyl radical ([CH3])	84.5
C-O	methyl radical ([CH3]) + CC(=O)CC=CC[O]	84.1
C-H	CO[CH]C=CCC(C)=O + hydrogen atom ([H])	81.0
C-H	COCC=C[CH]C(C)=O + hydrogen atom ([H])	80.5
C-O	methoxy radical (C[O]) + [CH2]C=CCC(C)=O	70.7
C-C	[CH2]C=CCOC + acetyl radical (C[C]=O)	68.9

C1=NC1c1ccncc1

bond	radicals formed	bond dissociation enthalpy (kcal/mol)
C-H	[c]1cnccc1C1C=N1 + hydrogen atom ([H])	113.4
C-C	[CH]1C=N1 + [c]1ccncc1	108.7
C-H	[c]1cc(C2C=N2)ccn1 + hydrogen atom ([H])	107.4
C-H	C1=N[C]1c1ccncc1 + hydrogen atom ([H])	97.3
C-H	[C]1=NC1c1ccncc1 + hydrogen atom ([H])	96.6

COC1SC1N(C)C

bond	radicals formed	bond dissociation enthalpy (kcal/mol)
C-H	[CH2]OC1SC1N(C)C + hydrogen atom ([H])	97.9
C-H	COC1S[C]1N(C)C + hydrogen atom ([H])	95.9
C-H	[CH2]N(C)C1SC1OC + hydrogen atom ([H])	94.0
C-N	COC1[CH]S1 + C[N]C	82.8
C-N	C[N]C1SC1OC + methyl radical ([CH3])	80.6

C1CC2COSC2C1

bond	radicals formed	bond dissociation enthalpy (kcal/mol)
C-H	[CH]1CC2COSC2C1 + hydrogen atom ([H])	99.4
C-H	[CH]1CCC2SOCC12 + hydrogen atom ([H])	99.2
C-H	C1C[C]2COSC2C1 + hydrogen atom ([H])	98.8
C-H	[CH]1CCC2COSC12 + hydrogen atom ([H])	97.4
C-H	[CH]1OSC2CCCC12 + hydrogen atom ([H])	96.4
C-H	C1C[C]2SOCC2C1 + hydrogen atom ([H])	92.4

O=C1CC(F)CN1CO

bond	radicals formed	bond dissociation enthalpy (kcal/mol)
C-F	O=C1C[CH]CN1CO + fluorine atom ([F])	112.3
O-H	[O]CN1CC(F)CC1=O + hydrogen atom ([H])	106.8
C-H	O=C1C[C](F)CN1CO + hydrogen atom ([H])	100.4
C-H	O=C1[CH]C(F)CN1CO + hydrogen atom ([H])	97.8
C-N	O=C1CC(F)C[N]1 + [CH2]O	96.6
C-H	O=C1CC(F)CN1[CH]O + hydrogen atom ([H])	95.2
C-H	O=C1CC(F)[CH]N1CO + hydrogen atom ([H])	92.8
C-O	[CH2]N1CC(F)CC1=O + hydroxyl radical ([OH])	91.3